Reaction thermochemistry (calculated, gas phase, 298.15 K, from a machine-learned potential, ±3 kJ/mol):

reaction	type	reaction enthalpy (kJ/mol)
CS(=O)(=O)c1cc(Br)ccc1Cl + hydrogen chloride, Cl ⇌ CS(=O)(=O)c1cccc(Br)c1 + chlorine, ClCl	reverse of the chlorination of the aromatic ring	104.7
CS(=O)(=O)c1cccc(Br)c1[N+](=O)[O-] + water, O ⇌ CS(=O)(=O)c1cccc(Br)c1 + nitric acid, O[N+](=O)[O-]	reverse of the nitration of the aromatic ring with nitric acid	80.4
hydrogen cyanide, C#N + Cc1cccc(S(C)(=O)=O)c1 ⇌ CS(=O)(=O)c1cccc(C#N)c1 + methane, C	reverse of the exchange of groups with methane	-26.8
CS(=O)(=O)c1cc(C#N)ccc1Cl + hydrogen chloride, Cl ⇌ CS(=O)(=O)c1cccc(C#N)c1 + chlorine, ClCl	reverse of the chlorination of the aromatic ring	104.5
CS(=O)(=O)c1cccc(C2CCC2)c1[N+](=O)[O-] + water, O ⇌ CS(=O)(=O)c1cccc(C2CCC2)c1 + nitric acid, O[N+](=O)[O-]	reverse of the nitration of the aromatic ring with nitric acid	97.8
CS(=O)(=O)c1cccc(C2CCC2Cl)c1 + hydrogen chloride, Cl ⇌ CS(=O)(=O)c1cccc(C2CCC2)c1 + chlorine, ClCl	reverse of the chlorination of a saturated carbon	135.3
CS(=O)(=O)c1cccc(Cl)c1[N+](=O)[O-] + water, O ⇌ CS(=O)(=O)c1cccc(Cl)c1 + nitric acid, O[N+](=O)[O-]	reverse of the nitration of the aromatic ring with nitric acid	79.9
CS(=O)(=O)c1ccc(Cl)c(Cl)c1 + hydrogen chloride, Cl ⇌ CS(=O)(=O)c1cccc(Cl)c1 + chlorine, ClCl	reverse of the chlorination of the aromatic ring	111.9